# Calculated conformers (isolated molecules, atoms numbered as in the SMILES, hydrogens last, ±0.1 kcal/mol)

## C=C[C@@]1(Oc2ccnnc2)CC[C@H](CN(C)C)C1

conformer,shape,relative energy (kcal/mol)
1,C1-C2-C3-O4 -140°; C2-C3-O4-C5 69°; C3-O4-C5-C6 -11°; C12-C13-C14-N15 56°; C13-C14-N15-C16 68°,0.00
2,C1-C2-C3-O4 -147°; C2-C3-O4-C5 65°; C3-O4-C5-C6 -1°; C12-C13-C14-N15 56°; C13-C14-N15-C16 68°,0.32
3,C1-C2-C3-O4 -150°; C2-C3-O4-C5 66°; C3-O4-C5-C6 0°; C12-C13-C14-N15 56°; C13-C14-N15-C16 -171°,0.47
4,C1-C2-C3-O4 -144°; C2-C3-O4-C5 69°; C3-O4-C5-C6 168°; C12-C13-C14-N15 -178°; C13-C14-N15-C16 168°,0.50
5,C1-C2-C3-O4 11°; C2-C3-O4-C5 70°; C3-O4-C5-C6 -4°; C12-C13-C14-N15 -173°; C13-C14-N15-C16 170°,0.99

## CC(=O)NC1CCN(F)CC1

conformer,shape,relative energy (kcal/mol)
1,C1-C2-N4-C5 -179°; C2-N4-C5-C6 -164°; N4 on C5 axial; F9 on N8 equatorial,0.00
2,C1-C2-N4-C5 175°; C2-N4-C5-C6 -78°; N4 on C5 equatorial; F9 on N8 axial,0.04
3,C1-C2-N4-C5 -178°; C2-N4-C5-C6 62°; N4 on C5 equatorial; F9 on N8 axial,2.79
4,C1-C2-N4-C5 14°; C2-N4-C5-C6 -153°; N4 on C5 equatorial; F9 on N8 axial,3.23
5,C1-C2-N4-C5 11°; C2-N4-C5-C6 -153°; N4 on C5 axial; F9 on N8 equatorial,3.24

## C=C/C=C(/OC(C)=O)C(=O)c1ccccc1

conformer,shape,relative energy (kcal/mol)
1,C1-C2-C3-C4 -180°; C3-C4-O5-C6 -134°; C4-O5-C6-C7 -171°; C3-C4-C9-O10 -134°; C4-C9-C11-C12 31°,0.00
2,C1-C2-C3-C4 179°; C3-C4-O5-C6 -132°; C4-O5-C6-C7 -174°; C3-C4-C9-O10 33°; C4-C9-C11-C12 -153°,0.04
3,C1-C2-C3-C4 178°; C3-C4-O5-C6 58°; C4-O5-C6-C7 179°; C3-C4-C9-O10 40°; C4-C9-C11-C12 -152°,1.69
4,C1-C2-C3-C4 -178°; C3-C4-O5-C6 89°; C4-O5-C6-C7 168°; C3-C4-C9-O10 -146°; C4-C9-C11-C12 34°,2.59

## C=C/C=C(\OC(C)=O)C(=O)c1ccccc1

conformer,shape,relative energy (kcal/mol)
1,C1-C2-C3-C4 180°; C3-C4-O5-C6 129°; C4-O5-C6-C7 166°; C3-C4-C9-O10 152°; C4-C9-C11-C12 -39°,0.00
2,C1-C2-C3-C4 180°; C3-C4-O5-C6 127°; C4-O5-C6-C7 174°; C3-C4-C9-O10 -25°; C4-C9-C11-C12 -32°,0.96
3,C1-C2-C3-C4 -180°; C3-C4-O5-C6 102°; C4-O5-C6-C7 166°; C3-C4-C9-O10 -163°; C4-C9-C11-C12 44°,1.40

## CC#C[C@@H](N)C(=O)O

conformer,shape,relative energy (kcal/mol)
1,C3-C4-N5-H13 34°; C3-C4-C6-O7 39°; C4-C6-O8-H15 4°; hydrogen bond O8-H···N5 1.90 Å,0.00
2,C3-C4-N5-H13 -29°; C3-C4-C6-O7 78°; C4-C6-O8-H15 -5°; hydrogen bond O8-H···N5 1.93 Å,0.10
3,C3-C4-N5-H13 74°; C3-C4-C6-O7 -97°; C4-C6-O8-H15 -177°,0.16
4,C3-C4-N5-H13 74°; C3-C4-C6-O7 -96°; C4-C6-O8-H15 -177°,0.17
5,C3-C4-N5-H13 57°; C3-C4-C6-O7 101°; C4-C6-O8-H15 179°,1.16

## CO[C@@H]1[C@@H](Br)[C@@H](NN)NC[C@@H]1C(F)F

conformer,shape,relative energy (kcal/mol)
1,C1-O2-C3-C4 -85°; C4-C6-N7-N8 -54°; C6-N7-N8-H22 -149°; C10-C11-C12-F13 -180°; O2 on C3 axial; Br5 on C4 axial; N7 on C6 equatorial; C12 on C11 equatorial,0.00
2,C1-O2-C3-C4 -84°; C4-C6-N7-N8 -64°; C6-N7-N8-H22 -92°; C10-C11-C12-F13 63°; O2 on C3 axial; Br5 on C4 axial; N7 on C6 equatorial; C12 on C11 equatorial,0.87
3,C1-O2-C3-C4 -83°; C4-C6-N7-N8 -178°; C6-N7-N8-H22 88°; C10-C11-C12-F13 -43°; O2 on C3 axial; Br5 on C4 axial; N7 on C6 equatorial; C12 on C11 equatorial,1.81
4,C1-O2-C3-C4 -89°; C4-C6-N7-N8 -59°; C6-N7-N8-H22 40°; C10-C11-C12-F13 -179°; O2 on C3 axial; Br5 on C4 axial; N7 on C6 equatorial; C12 on C11 equatorial,2.20
5,C1-O2-C3-C4 -87°; C4-C6-N7-N8 86°; C6-N7-N8-H22 20°; C10-C11-C12-F13 63°; O2 on C3 axial; Br5 on C4 axial; N7 on C6 equatorial; C12 on C11 equatorial; hydrogen bond N8-H···N9 2.30 Å,3.54